Computed tautomeric equilibria (isolated molecules, 298.15 K, ±0.4 to 0.8 kcal/mol)

| tautomer A | tautomer B | ΔH (A to B) (kcal/mol) | ΔG (A to B) (kcal/mol) |
| --- | --- | --- | --- |
| CP(C)C1CCCCCC1N=C(O)N1CCCC1 | CP(C)C1CCCCCC1NC(=O)N1CCCC1 | -18.8 | -19.0 |
| N=C(C1CC1)C(O)NC=[N+]([O-])O | NC(C(=O)NC[N+](=O)[O-])C1CC1 | -27.4 | -27.6 |
| NC(=C1CC1)C(O)NC[N+](=O)[O-] | NC(C(=O)NC[N+](=O)[O-])C1CC1 | -31.4 | -31.9 |
| N=C(C1CC1)C(O)NC[N+](=O)[O-] | NC(C(=O)NC[N+](=O)[O-])C1CC1 | -18.1 | -18.3 |
| NC(=C(O)NC=[N+]([O-])O)C1CC1 | NC(C(=O)NC[N+](=O)[O-])C1CC1 | -29.0 | -28.4 |
| C=C(O)OC=CC1CC1CN | CC(=O)OC=CC1CC1CN | -26.0 | -26.5 |
| C=Cc1cccc(C(O)=NC=C(O)O)c1 | C=Cc1cccc(C(=O)NCC(=O)O)c1 | -31.1 | -31.3 |
| C=Cc1cccc(C(O)=NCC(=O)O)c1 | C=Cc1cccc(C(=O)NCC(=O)O)c1 | -13.2 | -14.2 |
| C=Cc1cccc(C(=O)NC=C(O)O)c1 | C=Cc1cccc(C(=O)NCC(=O)O)c1 | -19.7 | -20.8 |
| c1cc(C2CO2)[nH]n1 | c1cc(C2CO2)n[nH]1 | -0.3 | -0.4 |
| OCCc1cc(-c2ccc(Cl)cc2)n[nH]1 | OCCc1cc(-c2ccc(Cl)cc2)[nH]n1 | 1.0 | 1.2 |